Calculated geometry (gas phase, Å, at the energy minimum)

36
C8H14BFN4O5S3
H -0.9737 3.8075 -2.0330
H 0.4237 3.8425 -0.9415
O -0.7315 -3.8402 3.6933
H 1.6905 2.4050 -2.4991
C -1.4197 -1.4613 2.9771
C -0.1089 -0.2660 0.0635
S -0.1197 -2.6430 3.2381
H -1.2004 -2.0858 -0.4060
N 0.8832 -2.3538 -0.4283
B 0.6094 0.9225 -0.7100
O 0.0377 1.3579 -1.8524
H -1.0591 0.0668 0.4867
N 0.4627 -2.9675 1.7671
S 2.9609 -1.9789 1.2961
H 3.1054 -3.3085 1.2906
H -0.0691 -3.6558 1.2531
H 0.5984 3.0999 -4.6343
S -1.5168 -0.0126 3.9015
H 0.5380 1.3453 -4.4240
H 2.0275 1.0131 0.5749
C 1.1834 -2.0076 0.9355
N -2.3507 -1.6279 2.0922
O 0.7386 -0.6866 1.1767
C -0.3110 -1.5551 -0.7420
O 1.7602 1.4639 -0.2323
O 0.8552 -1.9401 3.9938
C 0.6043 2.4613 -2.5845
N -3.2514 -0.5917 2.0798
H 0.5239 4.6086 -2.5292
C 0.1856 2.2954 -4.0273
C -2.9329 0.2867 2.9676
H -0.9007 2.3227 -4.1056
H 1.6671 -2.0692 -1.0018
F -3.6407 1.3723 3.1570
H -0.3830 -1.3807 -1.8115
C 0.1137 3.7608 -1.9817

Structure: CC(C)OB(O)[C@H]1CN[C@](S)(NS(=O)(=O)c2nnc(F)s2)O1

39
C11H21BClNO2S2
B -1.2794 0.2277 -1.9906
H 3.1284 -2.1887 0.7772
H 3.4465 -0.0707 -0.4134
H -4.9392 -0.0921 -2.5049
H 3.1111 2.0654 0.5587
H -0.2161 -3.6351 2.3349
C 3.4035 -0.0607 0.6773
H 1.0679 -3.8185 1.1227
Cl 1.4008 -2.2544 -1.1463
H -0.6641 -1.8243 1.0067
S 1.8910 -2.9622 3.2279
H 3.5827 -1.3320 3.0584
C 2.6279 -1.2903 1.1359
H 0.7913 0.9082 2.0805
H 0.3277 -0.7861 -2.4480
H 1.9914 -0.5687 3.0911
C 2.5694 -1.3824 2.6605
C 0.6588 -3.1650 1.8960
H 3.0679 1.4480 2.1925
C 0.7566 0.1392 0.0801
H -3.4956 0.8832 -0.7471
H 4.4331 -0.1278 1.0292
H -2.2666 2.9897 -1.1873
S -1.0456 0.2907 -0.1517
H -5.6203 1.4307 -1.9112
H -3.1732 3.2046 -2.6945
N 0.2844 -1.8833 1.3520
H -4.0077 3.2935 -1.1349
C -3.2133 2.7918 -1.6870
C 2.7538 1.2370 1.1701
O -2.4430 0.6714 -2.5130
O -0.3429 -0.2239 -2.8537
H -4.7715 1.3821 -3.4647
H 1.2276 0.3681 -0.8728
C -4.7866 0.9837 -2.4509
C 1.2060 -1.2629 0.5261
C -3.4806 1.3025 -1.7571
C 1.2170 1.1716 1.1113
H 0.8010 2.1401 0.8402

Structure: CC(C)OB(O)S[C@H]1CCC[C@H]2CSCN[C@]21Cl